**Computed isomers (isolated molecules, 298.15 K)**

**C13H15FO2 (±0.7 kcal/mol)**

isomer                            ΔH relative to the lowest isomer listed (kcal/mol)
O=C(CC1CCC1)OCc1ccc(F)cc1         1.6
C=C(CO/C=C\COC)c1ccc(F)cc1        39.3
C=C[C@@H](CF)OC/C=C\Oc1ccccc1     40.6
CC(=O)O[C@@H](CC1CC1)c1ccc(F)cc1  0.0

**C12H16FN (±0.6 kcal/mol)**

isomer                       ΔH relative to the lowest isomer listed (kcal/mol)
CCCN(C)/C=C/c1ccc(F)cc1      0.0
CC/C=C/N(C)Cc1ccc(F)cc1      3.4
N[C@@H](CC1CCC1)c1ccc(F)cc1  0.8

**C7H15FS2Si (±0.2 kcal/mol)**

isomer                             ΔH relative to the lowest isomer listed (kcal/mol)
C[C@@]1([Si](C)(C)C)C[C@@H](F)SS1  0.0
C[C@@]1([Si](C)(C)C)C[C@H](F)SS1   0.5